Reaction energies, calculated (gas phase, 298.15 K, from a machine-learned potential, ±0.6 kcal/mol)

reaction: ΔH (kcal/mol), Gibbs energy of reaction (kcal/mol), log10 K
O=CCCC(=O)[SiH3] + ClCl -> O=CC(Cl)CC(=O)[SiH3] + Cl: -27.0, -26.0, 19.0
O=CCCC(=O)[SiH3] + CN -> CN=C([SiH3])CCC=O + O: -5.0, -2.7, 2.0
O=CCCC(=O)[SiH3] + [H][H] -> O=CCCC(O)[SiH3]: -16.9, -7.2, 5.2
O=CCCC(=O)[SiH3] + C#N -> N#CC(O)([SiH3])CCC=O: -15.7, -3.2, 2.3